**Conformers (computed, gas phase, atoms numbered as in the SMILES, hydrogens last, from a machine-learned potential, ±0.4 kJ/mol)**

COc1ccc(CNC2CC2)nc1

conformer	shape	relative energy (kJ/mol)
1	C1-O2-C3-C4 1°; C5-C6-C7-N8 129°; C6-C7-N8-C9 -61°; C7-N8-C9-C10 -85°	0.0
2	C1-O2-C3-C4 -180°; C5-C6-C7-N8 138°; C6-C7-N8-C9 -63°; C7-N8-C9-C10 -87°	0.4
3	C1-O2-C3-C4 -180°; C5-C6-C7-N8 55°; C6-C7-N8-C9 75°; C7-N8-C9-C10 -162°	4.0
4	C1-O2-C3-C4 180°; C5-C6-C7-N8 47°; C6-C7-N8-C9 79°; C7-N8-C9-C10 -161°	4.0
5	C1-O2-C3-C4 1°; C5-C6-C7-N8 -73°; C6-C7-N8-C9 -177°; C7-N8-C9-C10 -157°	4.6

C=C[C@@H](S/C=C/c1ccc(Cl)cc1)[N+](=O)[O-]

conformer	shape	relative energy (kJ/mol)
1	C1-C2-C3-S4 118°; C2-C3-S4-C5 50°; C3-S4-C5-C6 -136°; C5-C6-C7-C8 -170°; C2-C3-N14-O15 -46°	0.0
2	C1-C2-C3-S4 121°; C2-C3-S4-C5 -167°; C3-S4-C5-C6 142°; C5-C6-C7-C8 169°; C2-C3-N14-O15 -33°	1.3
3	C1-C2-C3-S4 117°; C2-C3-S4-C5 -177°; C3-S4-C5-C6 -140°; C5-C6-C7-C8 -1°; C2-C3-N14-O15 142°	1.3
4	C1-C2-C3-S4 21°; C2-C3-S4-C5 53°; C3-S4-C5-C6 -155°; C5-C6-C7-C8 -178°; C2-C3-N14-O15 137°	3.7

C=C[C@@H](S/C=C\c1ccc(Cl)cc1)[N+](=O)[O-]

conformer	shape	relative energy (kJ/mol)
1	C1-C2-C3-S4 119°; C2-C3-S4-C5 -170°; C3-S4-C5-C6 165°; C5-C6-C7-C8 -155°; C2-C3-N14-O15 141°	0.0
2	C1-C2-C3-S4 119°; C2-C3-S4-C5 -176°; C3-S4-C5-C6 -161°; C5-C6-C7-C8 149°; C2-C3-N14-O15 139°	0.0
3	C1-C2-C3-S4 117°; C2-C3-S4-C5 52°; C3-S4-C5-C6 -155°; C5-C6-C7-C8 150°; C2-C3-N14-O15 -44°	1.3
4	C1-C2-C3-S4 118°; C2-C3-S4-C5 -180°; C3-S4-C5-C6 -135°; C5-C6-C7-C8 -141°; C2-C3-N14-O15 125°	3.4
5	C1-C2-C3-S4 118°; C2-C3-S4-C5 174°; C3-S4-C5-C6 49°; C5-C6-C7-C8 49°; C2-C3-N14-O15 118°	5.6

C1CN[C@@H]2[C@@H](C1)CO[C@@H]1CC[C@H]21

conformer	shape	relative energy (kJ/mol)
1	C12 on C4 equatorial; C7 on C5 equatorial; N3 on C4 equatorial; C6 on C5 equatorial; C10 on C9 axial; C11 on C12 axial	0.0
2	differs in other angles	12.6
3	differs in other angles	24.7

C1CN[C@@H]2[C@@H](C1)CO[C@H]1CC[C@@H]21

conformer	shape	relative energy (kJ/mol)
1	differs in other angles	0.0
2	differs in other angles	0.2
3	differs in other angles	17.5
4	differs in other angles	26.2
5	differs in other angles	28.9

C1CN[C@@H]2[C@H](C1)CO[C@@H]1CC[C@@H]21

conformer	shape	relative energy (kJ/mol)
1	C12 on C4 axial; C7 on C5 equatorial; N3 on C4 equatorial; C6 on C5 axial; C10 on C9 equatorial; C11 on C12 equatorial	0.0
2	differs in other angles	16.1
3	differs in other angles	20.5